Electron affinities of radicals, computed (isolated molecules, 298.15 K, ±1.8 kJ/mol):

radical: anion | electron affinity (kJ/mol)
CCC[N]OC(C)=O: CCC[N-]OC(C)=O | 126
[CH2]C(=O)ONCCC: [CH2-]C(=O)ONCCC | 197
COCC[N]OC(C)=O: COCC[N-]OC(C)=O | 135
[CH2]C(=O)ONCCOC: [CH2-]C(=O)ONCCOC | 202
CC(C)(C)C[O]: CC(C)(C)C[O-] | 183
CC(C)C[O]: CC(C)C[O-] | 177
CN(C)C[O]: CN(C)C[O-] | 196
[CH2]S(=O)(=O)CO: [CH2-]S(=O)(=O)CO | 237
CS(=O)(=O)[CH]O: CS(=O)(=O)[CH-]O | 154
CS(=O)(=O)C[O]: CS(=O)(=O)C[O-] | 310